Reaction thermochemistry (computed, gas phase, 298.15 K, from a machine-learned potential, ±0.04 eV):

| reaction | type | reaction enthalpy (eV) | Gibbs energy of reaction (eV) |
| --- | --- | --- | --- |
| CC(=O)NC(CCN)CCS(C)(=O)=O + C (methane) → CC(=O)NC(C)CCN + CCS(C)(=O)=O | exchange of groups with methane | 0.178 | 0.021 |
| CC(=O)NC(CCN)CCS(C)(=O)=O + O (water) → CC(=O)O (acetic acid) + CS(=O)(=O)CCC(N)CCN | hydrolysis of the C(=O)-N bond | 0.400 | 0.296 |
| CC(=O)NC(CCN)CCS(C)(=O)=O + ClCl (chlorine) → CS(=O)(=O)CCC(CCN)NC(=O)CCl + Cl (hydrogen chloride) | chlorination of a saturated carbon | -1.107 | -1.060 |
| CC(=O)NC(CCN)CCS(C)(=O)=O + ClCl (chlorine) → CC(=O)NC(CCN)CC(Cl)S(C)(=O)=O + Cl (hydrogen chloride) | chlorination of a saturated carbon | -0.975 | -0.978 |